Distorted molecules, calculated positions (Å) and forces (kJ/mol/Å, ±0.9). Atoms in the order of the SMILES, hydrogens last

COO[C@H]1CCC[C@@H](Cl)C1

Energy above the relaxed shape: 24.0 kJ/mol

C1: at (-0.891, -2.374, 2.488); force (-0.9, -1.2, -0.2)
O2: at (-1.529, -1.277, 1.870); force (0.5, 0.8, 0.2)
O3: at (-0.521, -0.226, 1.832); force (-1.1, 7.7, 9.2)
C4: at (-0.514, 0.265, 0.500); force (-31.4, -79.1, -18.0)
C5: at (0.344, 1.516, 0.530); force (14.0, -20.3, -18.5)
C6: at (0.453, 2.111, -0.871); force (-2.1, 2.3, -3.6)
C7: at (1.001, 1.095, -1.871); force (-1.9, -11.6, 29.8)
C8: at (0.140, -0.154, -1.864); force (-46.5, -66.7, 26.6)
Cl9: at (0.806, -1.364, -3.011); force (3.2, -0.5, -10.7)
C10: at (-0.009, -0.832, -0.479); force (362.7, 459.5, 16.1)
H11: at (-1.667, -3.131, 2.585); force (0.5, 0.8, -0.4)
H12: at (-0.073, -2.751, 1.874); force (0.6, 0.1, 0.0)
H13: at (-0.518, -2.099, 3.474); force (-0.5, 0.3, 0.7)
H14: at (-1.540, 0.528, 0.225); force (-3.9, 7.5, 5.3)
H15: at (1.339, 1.248, 0.897); force (-0.8, 1.2, -0.2)
H16: at (-0.082, 2.235, 1.227); force (-3.5, -4.6, 0.6)
H17: at (1.094, 2.991, -0.852); force (0.4, 0.7, 0.2)
H18: at (-0.535, 2.449, -1.200); force (2.4, -1.3, 1.1)
H19: at (2.021, 0.815, -1.596); force (0.7, 0.7, -0.1)
H20: at (1.036, 1.516, -2.875); force (-2.2, -4.6, -0.4)
H21: at (-0.856, 0.077, -2.245); force (1.9, 5.0, -8.1)
H22: at (1.040, -1.060, -0.147); force (-89.7, -21.1, -20.6)
H23: at (-0.592, -1.647, -0.496); force (-202.5, -275.9, -9.0)

Bond to hydrogen, length, relaxed length, force on H away from its neighbour:
C1–H11 1.088 1.088 -0.9
C1–H12 1.090 1.090 0.4
C1–H13 1.089 1.089 0.5
C4–H14 1.094 1.094 4.1
C5–H15 1.094 1.094 -1.1
C5–H16 1.088 1.088 -1.3
C6–H17 1.089 1.089 0.8
C6–H18 1.095 1.095 -2.9
C7–H19 1.093 1.093 0.4
C7–H20 1.089 1.089 -1.5
C8–H21 1.091 1.091 2.2
C10–H22 1.124 1.093 -85.5
C10–H23 1.002 1.089 342.3

C=C[C@H](N/C=C\COC)c1cccs1

Energy above the relaxed shape: 71.6 kJ/mol

C1: at (1.997, -2.381, -0.870); force (88.1, -161.2, -257.7)
C2: at (1.577, -1.656, 0.106); force (47.6, 184.4, 274.3)
C3: at (0.259, -0.989, 0.110); force (-146.4, 105.3, 125.7)
N4: at (0.376, 0.460, 0.200); force (355.1, 121.5, -127.9)
C5: at (-0.675, 1.343, 0.179); force (-192.8, -333.9, 92.9)
C6: at (-0.722, 2.561, -0.290); force (39.3, 226.2, -56.7)
C7: at (0.497, 3.290, -0.838); force (-9.1, -107.7, 113.0)
O8: at (1.322, 2.456, -1.624); force (-40.7, -34.2, -177.4)
C9: at (0.678, 2.060, -2.871); force (115.9, 104.7, -49.2)
C10: at (-0.564, -1.417, 1.295); force (-154.7, -209.7, 1.4)
C11: at (-1.567, -2.420, 1.278); force (99.8, 163.4, 204.4)
C12: at (-2.100, -2.671, 2.621); force (287.2, 218.5, -130.6)
C13: at (-1.448, -1.905, 3.572); force (-42.1, -33.7, -91.0)
S14: at (-0.257, -0.838, 2.896); force (-56.7, -58.4, -16.8)
H15: at (2.980, -2.830, -0.880); force (0.2, -6.1, 12.8)
H16: at (1.402, -2.552, -1.773); force (7.4, 7.2, 35.9)
H17: at (2.240, -1.460, 0.999); force (-85.9, -22.4, -94.1)
H18: at (-0.305, -1.208, -0.776); force (-24.2, -68.1, -64.5)
H19: at (1.186, 0.797, -0.400); force (-136.5, -37.9, 106.6)
H20: at (-1.599, 0.845, 0.582); force (74.9, 77.2, -33.8)
H21: at (-1.654, 3.114, -0.202); force (22.3, -11.7, -1.0)
H22: at (0.177, 4.142, -1.390); force (-10.3, 83.7, -46.9)
H23: at (1.176, 3.580, -0.021); force (-37.2, 20.3, -16.7)
H24: at (1.444, 1.489, -3.445); force (-60.9, 43.4, 48.9)
H25: at (0.343, 2.950, -3.513); force (55.9, -92.3, 103.5)
H26: at (-0.185, 1.450, -2.690); force (-43.4, -36.4, 21.6)
H27: at (-1.895, -2.912, 0.392); force (-12.1, -20.4, -44.5)
H28: at (-2.824, -3.365, 2.831); force (-156.3, -138.2, 48.9)
H29: at (-1.680, -1.910, 4.620); force (15.4, 16.4, 19.0)

Bond to hydrogen, length, relaxed length, force on H away from its neighbour:
C1–H15 1.081 1.080 2.6
C1–H16 1.095 1.081 -34.8
C2–H17 1.129 1.084 -128.7
C3–H18 1.073 1.098 79.9
N4–H19 1.063 1.011 -176.2
C5–H20 1.124 1.082 -107.9
C6–H21 1.087 1.081 -25.1
C7–H22 1.064 1.094 94.4
C7–H23 1.101 1.090 -30.0
C9–H24 1.115 1.087 -89.3
C9–H25 1.147 1.094 -145.8
C9–H26 1.072 1.092 59.3
C11–H27 1.065 1.080 50.2
C12–H28 1.025 1.078 214.1
C13–H29 1.073 1.077 15.1

C=C[C@H](COC)OC/C=C\NC(C)=O

Energy above the relaxed shape: 144.3 kJ/mol

C1: at (-3.155, -1.181, 1.139); force (-378.2, -102.5, -88.8)
C2: at (-1.967, -0.876, 1.589); force (76.9, -94.4, 144.2)
C3: at (-0.841, -0.552, 0.699); force (46.4, 308.2, 166.3)
C4: at (0.393, -1.344, 0.885); force (-258.9, -238.2, 128.4)
O5: at (-0.001, -2.678, 0.494); force (26.8, 135.3, -34.8)
C6: at (1.090, -3.514, 0.581); force (-69.8, -285.3, -176.6)
O7: at (-0.334, 0.804, 1.135); force (-59.2, 1.4, -33.0)
C8: at (-1.283, 1.871, 0.925); force (-62.0, -68.6, -119.8)
C9: at (-1.574, 2.121, -0.574); force (367.5, -20.7, 86.7)
C10: at (-0.489, 2.071, -1.424); force (-449.7, 108.2, -201.4)
N11: at (0.776, 1.710, -1.169); force (-4.8, -22.5, -0.3)
C12: at (1.685, 1.663, -2.152); force (244.4, 86.5, -4.9)
C13: at (3.094, 1.282, -1.667); force (31.3, 231.0, -174.4)
O14: at (1.481, 2.102, -3.258); force (-11.7, -33.9, -79.5)
H15: at (-4.063, -1.553, 1.809); force (214.7, 95.3, -132.6)
H16: at (-3.394, -1.133, 0.026); force (36.7, -6.1, 153.0)
H17: at (-1.771, -1.001, 2.675); force (10.7, 30.3, -77.9)
H18: at (-1.154, -0.452, -0.309); force (-22.0, -19.0, -102.6)
H19: at (0.660, -1.349, 1.937); force (11.6, 1.1, 27.9)
H20: at (1.171, -0.929, 0.358); force (185.6, 56.3, -161.5)
H21: at (1.898, -3.246, -0.074); force (68.1, 65.3, -5.4)
H22: at (0.819, -4.556, 0.169); force (-3.0, 143.9, 75.9)
H23: at (1.364, -3.637, 1.586); force (84.8, -13.6, 135.1)
H24: at (-2.218, 1.613, 1.369); force (-69.5, -34.3, 55.4)
H25: at (-0.953, 2.751, 1.464); force (55.4, 9.5, -11.5)
H26: at (-2.520, 2.467, -0.905); force (-52.3, 9.7, -24.5)
H27: at (-0.711, 2.309, -2.528); force (71.8, -42.4, 179.1)
H28: at (1.021, 1.424, -0.267); force (19.4, -49.9, 135.2)
H29: at (3.725, 2.217, -1.488); force (-104.0, -110.4, -20.6)
H30: at (3.113, 0.691, -0.836); force (-23.6, -125.8, 252.8)
H31: at (3.619, 0.704, -2.394); force (16.5, -14.6, -89.9)

Bond to hydrogen, length, relaxed length, force on H away from its neighbour:
C1–H15 1.188 1.080 -268.7
C1–H16 1.139 1.082 -157.4
C2–H17 1.111 1.086 -77.7
C3–H18 1.060 1.094 102.3
C4–H19 1.085 1.098 29.9
C4–H20 1.027 1.097 246.2
C6–H21 1.074 1.095 70.8
C6–H22 1.153 1.086 -156.5
C6–H23 1.049 1.093 153.2
C8–H24 1.067 1.092 92.3
C8–H25 1.083 1.091 18.9
C9–H26 1.060 1.080 57.5
C10–H27 1.151 1.079 -194.4
N11–H28 0.977 1.007 144.2
C13–H29 1.142 1.089 -151.1
C13–H30 1.020 1.088 278.4
C13–H31 1.067 1.085 77.3

O=CN(CCCO)Cc1ccc(F)cc1

Energy above the relaxed shape: 178.1 kJ/mol

O1: at (1.343, -2.588, -1.469); force (-162.4, 145.1, -17.2)
C2: at (0.274, -1.948, -1.270); force (108.0, -330.5, -64.1)
N3: at (0.073, -1.097, -0.297); force (95.1, 257.8, 112.9)
C4: at (1.259, -0.490, 0.386); force (21.6, 75.7, 24.8)
C5: at (1.517, -1.102, 1.750); force (-271.6, -0.1, 105.5)
C6: at (1.747, -2.551, 1.677); force (59.5, -470.2, -26.6)
O7: at (2.905, -2.916, 0.879); force (-126.4, 57.5, -211.2)
C8: at (-1.259, -0.515, -0.050); force (436.2, 362.6, 218.6)
C9: at (-1.274, 1.021, -0.378); force (-34.0, -189.2, -131.3)
C10: at (-1.681, 1.963, 0.574); force (70.7, -499.7, 87.5)
C11: at (-1.811, 3.195, 0.183); force (-35.7, 674.9, -119.7)
C12: at (-1.545, 3.636, -1.152); force (-10.6, -40.6, 100.8)
F13: at (-1.670, 4.978, -1.453); force (15.3, -181.3, 26.7)
C14: at (-1.145, 2.685, -2.101); force (-42.6, 329.2, -125.6)
C15: at (-1.012, 1.404, -1.730); force (7.8, -370.4, 109.5)
H16: at (-0.676, -2.265, -1.767); force (58.9, 32.7, -11.1)
H17: at (2.162, -0.630, -0.225); force (-53.2, -15.1, -7.7)
H18: at (1.179, 0.625, 0.555); force (-54.1, -111.2, -59.9)
H19: at (2.331, -0.597, 2.248); force (13.9, 15.7, 10.8)
H20: at (0.541, -1.023, 2.391); force (160.8, 33.7, -80.4)
H21: at (0.869, -3.241, 1.321); force (91.3, 180.5, 14.1)
H22: at (1.960, -3.120, 2.631); force (-13.1, 140.8, -39.5)
H23: at (2.595, -2.880, -0.112); force (61.3, -0.7, 243.0)
H24: at (-1.864, -1.096, -0.564); force (-329.4, -215.8, -240.3)
H25: at (-1.412, -0.639, 1.009); force (-46.3, -1.0, 41.1)
H26: at (-1.864, 1.606, 1.605); force (3.6, 49.5, -68.3)
H27: at (-2.052, 4.002, 0.914); force (3.0, -67.5, -67.5)
H28: at (-1.004, 3.005, -3.141); force (5.5, -12.5, 49.1)
H29: at (-0.755, 0.575, -2.490); force (-32.9, 150.4, 125.7)

Bond to hydrogen, length, relaxed length, force on H away from its neighbour:
C2–H16 1.118 1.099 -54.4
C4–H17 1.099 1.088 -37.5
C4–H18 1.131 1.091 -114.8
C5–H19 1.080 1.091 22.8
C5–H20 1.170 1.094 -175.9
C6–H21 1.172 1.095 -178.9
C6–H22 1.131 1.090 -106.6
O7–H23 1.039 0.968 -250.1
C8–H24 0.984 1.090 455.6
C8–H25 1.077 1.092 47.1
C10–H26 1.106 1.083 -80.2
C11–H27 1.115 1.079 -93.7
C14–H28 1.097 1.079 -49.5
C15–H29 1.154 1.082 -198.2